# Bond lengths and angles of O[C@@H]1C[C@H]1/C=C\CF (calculated, isolated molecules, atoms numbered as in the SMILES, hydrogens last)

bond	length (Å)
O1-C2	1.398
C2-C3	1.499
C3-C4	1.516
C4-C5	1.486
C5=C6	1.336
C6-C7	1.490
C7-F8	1.398
C4-C2	1.489

angle	value (degrees)
O1-C2-C3	119.4
O1-C2-C4	115.5
C3-C2-C4	61.0
C2-C3-C4	59.2
C3-C4-C5	119.5
C3-C4-C2	59.8
C5-C4-C2	121.1
C4-C5-C6	125.7
C5-C6-C7	124.6
C6-C7-F8	109.7